**Effects of one substituent (calculated, gas phase, 298.15 K, from a machine-learned potential, ±2 kJ/mol)**

Addition of bromine to the C=C bond with BrBr:

substituent: molecule, product, reaction enthalpy (kJ/mol)
4-aminophenyl: C=CCOC(=O)Cc1ccc(N)cc1, Nc1ccc(CC(=O)OCC(Br)CBr)cc1, -122
phenyl: C=CCOC(=O)Cc1ccccc1, O=C(Cc1ccccc1)OCC(Br)CBr, -126
fluoromethyl: C=CCOC(=O)CCF, O=C(CCF)OCC(Br)CBr, -122
methylthio: C=CCOC(=O)CSC, CSCC(=O)OCC(Br)CBr, -118
nitro: C=CCOC(=O)C[N+](=O)[O-], O=C(C[N+](=O)[O-])OCC(Br)CBr, -121
trifluoromethyl: C=CCOC(=O)CC(F)(F)F, O=C(CC(F)(F)F)OCC(Br)CBr, -123
formyl: C=CCOC(=O)CC=O, O=CCC(=O)OCC(Br)CBr, -122
cyclopropyl: C=CCOC(=O)CC1CC1, O=C(CC1CC1)OCC(Br)CBr, -123
2-furyl: C=CCOC(=O)Cc1ccco1, O=C(Cc1ccco1)OCC(Br)CBr, -122
cyclobutyl: C=CCOC(=O)CC1CCC1, O=C(CC1CCC1)OCC(Br)CBr, -124
chloromethyl: C=CCOC(=O)CCCl, O=C(CCCl)OCC(Br)CBr, -123
carboxymethyl: C=CCOC(=O)CCC(=O)O, O=C(O)CCC(=O)OCC(Br)CBr, -126

Addition of hydrogen cyanide to the carbonyl group with C#N:

substituent: molecule, product, reaction enthalpy (kJ/mol)
nitro: COCC(=O)C[N+](=O)[O-], COCC(O)(C#N)C[N+](=O)[O-], -54
cyclobutyl: COCC(=O)CC1CCC1, COCC(O)(C#N)CC1CCC1, -56
trifluoromethyl: COCC(=O)CC(F)(F)F, COCC(O)(C#N)CC(F)(F)F, -51
methoxycarbonyl: COCC(=O)CC(=O)OC, COCC(O)(C#N)CC(=O)OC, -59
methylthio: COCC(=O)CSC, COCC(O)(C#N)CSC, -54
phosphonooxy: COCC(=O)COP(=O)(O)O, COCC(O)(C#N)COP(=O)(O)O, -49
cyano: COCC(=O)CC#N, COCC(O)(C#N)CC#N, -53
acetoxy: COCC(=O)COC(C)=O, COCC(O)(C#N)COC(C)=O, -57
vinyl: C=CCC(=O)COC, C=CCC(O)(C#N)COC, -59
hydroxymethyl: COCC(=O)CCO, COCC(O)(C#N)CCO, -53
ethyl: CCCC(=O)COC, CCCC(O)(C#N)COC, -56
ethynyl: C#CCC(=O)COC, C#CCC(O)(C#N)COC, -59

Bond dissociation enthalpy:

substituent: molecule, product, bond dissociation enthalpy (kJ/mol)
methoxycarbonyl: COC(=O)c1cccc(OCCl)c1, COC(=O)c1cccc([O])c1 + [CH2]Cl, 279
amino: Nc1cccc(OCCl)c1, Nc1cccc([O])c1 + [CH2]Cl, 272
methyl: Cc1cccc(OCCl)c1, Cc1cccc([O])c1 + [CH2]Cl, 272
acetoxy: CC(=O)Oc1cccc(OCCl)c1, CC(=O)Oc1cccc([O])c1 + [CH2]Cl, 276
cyclopropyl: ClCOc1cccc(C2CC2)c1, [CH2]Cl + [O]c1cccc(C2CC2)c1, 274
bromo: ClCOc1cccc(Br)c1, [CH2]Cl + [O]c1cccc(Br)c1, 277
carbamoyl: NC(=O)c1cccc(OCCl)c1, NC(=O)c1cccc([O])c1 + [CH2]Cl, 277
mercapto: Sc1cccc(OCCl)c1, [O]c1cccc(S)c1 + [CH2]Cl, 274
trifluoromethyl: FC(F)(F)c1cccc(OCCl)c1, [O]c1cccc(C(F)(F)F)c1 + [CH2]Cl, 280
ethynyl: C#Cc1cccc(OCCl)c1, C#Cc1cccc([O])c1 + [CH2]Cl, 278
carboxy: O=C(O)c1cccc(OCCl)c1, [O]c1cccc(C(=O)O)c1 + [CH2]Cl, 280
methoxy: COc1cccc(OCCl)c1, COc1cccc([O])c1 + [CH2]Cl, 269